**Calculated reaction thermochemistry (gas phase, 298.15 K, ±0.7 kcal/mol)**

| reaction | type | reaction enthalpy (kcal/mol) | ΔG (kcal/mol) |
| --- | --- | --- | --- |
| COC(N)C(=O)OCSC + O (water) = COC(N)C(=O)O + CSCO | hydrolysis of the C(=O)-O bond | 1.8 | 0.2 |
| O=[N+]([O-])C=NCCc1ccccc1 + O[N+](=O)[O-] (nitric acid) = O=[N+]([O-])C=NCCc1ccc([N+](=O)[O-])cc1 + O (water) | nitration of the aromatic ring with nitric acid | -29.9 | -28.4 |
| C=CC(NC=CCF)c1ccc([N+](=O)[O-])cc1 + ClCl (chlorine) = C=CC(NC=CC(F)Cl)c1ccc([N+](=O)[O-])cc1 + Cl (hydrogen chloride) | chlorination of a saturated carbon | -29.5 | -28.4 |
| [N-]=[N+]=CC(=O)CC(N)=O + O (water) = N (ammonia) + [N-]=[N+]=CC(=O)CC(=O)O | hydrolysis of the C(=O)-N bond | 4.1 | 3.9 |
| N#CCC(=O)C=O + CO (methanol) = COC(O)C(=O)CC#N | addition of methanol to the carbonyl group | -16.8 | -3.9 |
| C=Cc1cccnc1C(N)=O + C (methane) = C=C (ethylene) + Cc1cccnc1C(N)=O | exchange of groups with methane | 5.1 | 4.0 |
| CC(=O)NCC=Cc1cccc(C)c1 + C=CC=C (1,3-butadiene) = CC(=O)NCC1CC=CCC1c1cccc(C)c1 | Diels-Alder reaction with 1,3-butadiene | -38.5 | -23.1 |